**Geometry and vibrations (computed, gas phase, Å, at the energy minimum)**

O=C(COC(F)(F)F)OP(=O)(O)O, C3H4F3O6P

17
C3H4F3O6P
O -0.77 -1.01 0.61
C -2.34 0.47 -2.00
H -0.04 1.15 -1.49
O -1.31 -0.41 -2.02
O 1.23 0.03 0.46
H 0.71 -0.35 -2.03
F -3.41 -0.16 -2.43
H 0.32 -1.78 2.20
C -0.11 0.07 -1.45
O 0.94 0.98 2.81
H 3.49 0.67 2.46
O 3.12 -0.10 2.02
F -2.56 0.96 -0.79
O 1.24 -1.57 2.41
C 0.03 -0.38 -0.02
P 1.56 -0.08 2.06
F -2.11 1.51 -2.81

Vibrational wavenumbers, cm⁻¹: 30, 37, 51, 77, 84, 142, 231, 248, 274, 285, 302, 360, 429, 444, 447, 452, 484, 524, 575, 616, 630, 682, 728, 807, 878, 915, 938, 982, 1046, 1067, 1117, 1148, 1198, 1219, 1253, 1329, 1339, 1366, 1428, 1485, 1827, 3083, 3143, 3729, 3850
Zero-point energy: 258.9 kJ/mol
Entropy at 298.15 K (vibrations below 60 cm^-1 counted as 60): 480.4 J/(mol K)
Rotational constants (GHz): 1.990, 0.299, 0.296

O=C(C[SiH3])OP(=O)(O)O, C2H7O5PSi

16
C2H7O5PSi
H -0.99 0.14 2.02
C -0.10 -0.79 0.34
H 3.15 1.99 -0.58
C -1.29 -0.45 1.16
O 0.08 -1.82 -0.27
H -2.98 -0.24 -1.00
O 2.67 -1.15 -0.67
H -3.68 0.83 1.05
P 1.99 0.25 -0.80
H 1.99 -1.84 -0.75
O 0.81 0.23 0.32
O 3.04 1.17 -0.09
H -1.92 1.81 -0.28
O 1.52 0.69 -2.10
Si -2.54 0.55 0.16
H -1.76 -1.38 1.49

Vibrational wavenumbers, cm⁻¹: 36, 43, 75, 105, 155, 196, 262, 296, 341, 362, 433, 460, 474, 527, 542, 565, 626, 706, 783, 824, 889, 911, 938, 961, 963, 968, 987, 1071, 1123, 1135, 1182, 1282, 1358, 1454, 1775, 2269, 2281, 2287, 3079, 3150, 3683, 3854
Zero-point energy: 271.6 kJ/mol
Entropy at 298.15 K (vibrations below 60 cm^-1 counted as 60): 435.9 J/(mol K)
Rotational constants (GHz): 2.331, 0.688, 0.631

O=C(Cc1ccncc1)OP(=O)(O)O, C7H8NO5P

22
C7H8NO5P
C 0.48 -1.82 0.17
O 0.46 2.42 -0.73
H -2.09 1.08 2.12
C 1.51 0.25 -0.85
C -0.32 -1.08 -1.94
C -0.45 -2.85 0.11
H -1.91 -2.30 -2.73
H 1.13 -1.73 1.03
O 0.74 1.22 1.16
O -1.66 1.76 1.58
H 0.05 3.62 0.68
H 1.78 0.56 -1.86
C 0.55 -0.91 -0.88
C -1.22 -2.15 -1.91
O 0.03 1.82 3.51
H -0.51 -3.57 0.91
H -0.32 -0.41 -2.79
O -0.00 3.58 1.65
C 0.86 1.42 -0.17
H 2.41 -0.01 -0.29
N -1.29 -3.03 -0.91
P -0.23 2.12 2.12

Vibrational wavenumbers, cm⁻¹: 23, 27, 30, 82, 100, 180, 209, 226, 291, 341, 343, 377, 383, 425, 457, 480, 497, 535, 595, 640, 677, 731, 766, 781, 819, 880, 886, 904, 953, 970, 975, 984, 1006, 1009, 1062, 1093, 1106, 1126, 1152, 1230, 1244, 1261, 1297, 1329, 1372, 1394, 1447, 1481, 1531, 1615, 1645, 1783, 3083, 3152, 3176, 3178, 3195, 3199, 3623, 3845
Zero-point energy: 413.9 kJ/mol
Entropy at 298.15 K (vibrations below 60 cm^-1 counted as 60): 478.1 J/(mol K)
Rotational constants (GHz): 1.220, 0.375, 0.337

O=CCC(=O)OP(=O)(O)O, C3H5O6P

15
C3H5O6P
C -0.72 0.74 1.52
P 0.40 -0.21 -2.02
C 0.24 0.82 0.37
C -1.12 -0.69 1.78
O -0.40 0.55 -0.79
O 1.67 0.64 -2.29
H -1.80 -0.85 2.62
H -0.27 1.15 2.42
O 0.95 -1.48 -1.28
O 1.41 1.04 0.47
O -0.72 -1.63 1.12
O -0.49 -0.38 -3.14
H 0.34 -1.85 -0.62
H -1.63 1.31 1.31
H 2.14 0.85 -1.47

Vibrational wavenumbers, cm⁻¹: 70, 94, 118, 148, 184, 194, 292, 301, 339, 416, 454, 458, 480, 529, 564, 629, 723, 793, 844, 893, 910, 984, 993, 1048, 1104, 1118, 1196, 1284, 1338, 1399, 1421, 1451, 1770, 1805, 2991, 3068, 3129, 3719, 3727
Zero-point energy: 257.1 kJ/mol
Entropy at 298.15 K (vibrations below 60 cm^-1 counted as 60): 415.5 J/(mol K)
Rotational constants (GHz): 2.093, 0.917, 0.789